## Computed proton affinities (gas phase, 298.15 K, from a machine-learned potential, ±0.02 eV)

### COC(=O)CCCS

ion formed,atom,proton affinity (eV)
COC(=[OH+])CCCS,O,8.995
C[OH+]C(=O)CCCS,O,8.296

### CC(C)(C)c1c[nH]c(C(F)(F)F)n1

ion formed,atom,proton affinity (eV)
CC(C)(C)c1c[nH]c(C(F)(F)F)[nH+]1,N,9.553

### O=C(O)CNC(=O)c1cccc(S)c1

ion formed,atom,proton affinity (eV)
O=C(O)CNC(=[OH+])c1cccc(S)c1,O,9.335
O=C(O)CNC(=O)c1cccc([SH2+])c1,S,8.139

### C=CCNS(=O)(=O)CF

ion formed,atom,proton affinity (eV)
C=CCNS(=O)(=[OH+])CF,O,8.198

### CC(=O)NCCc1cccc([N+](=O)[O-])c1

ion formed,atom,proton affinity (eV)
CC(=[OH+])NCCc1cccc([N+](=O)[O-])c1,O,9.293

### COCNC(=O)CON=O

ion formed,atom,proton affinity (eV)
COCNC(=[OH+])CON=O,O,9.172

### CC1COC(C(C)C)C1

ion formed,atom,proton affinity (eV)
CC1C[OH+]C(C(C)C)C1,O,8.862

### O=P(O)(O)OCC(O)CC(F)(F)F

ion formed,atom,proton affinity (eV)
OC(COP(O)(O)=[OH+])CC(F)(F)F,O,9.182
O=P(O)(O)[OH+]CC(O)CC(F)(F)F,O,7.866

### CSCC(=O)C=C(O)C(C)=O

ion formed,atom,proton affinity (eV)
CSCC(=[OH+])C=C(O)C(C)=O,O,9.026
C[SH+]CC(=O)C=C(O)C(C)=O,S,8.725

### C=CCC=NCCN

ion formed,atom,proton affinity (eV)
C=CCC=[NH+]CCN,N,10.050
C=CCC=NCC[NH3+],N,9.882

### NC(=O)CSC[N+](=O)[O-]

ion formed,atom,proton affinity (eV)
NC(=[OH+])CSC[N+](=O)[O-],O,9.113
NC(=O)C[SH+]C[N+](=O)[O-],S,8.128

### CC(=O)NCNC(=O)NCC(N)=O

ion formed,atom,proton affinity (eV)
CC(=O)NCNC(=[OH+])NCC(N)=O,O,10.070
CC(=[OH+])NCNC(=O)NCC(N)=O,O,9.931